Bond lengths and angles, computed (gas phase, atoms numbered as in the SMILES, hydrogens last):

CC(=O)ON1CC[C@H](C2CC2)CC1=O:

| bond | length (Å) |
| --- | --- |
| C1-C2 | 1.494 |
| C2=O3 | 1.195 |
| C2-O4 | 1.379 |
| O4-N5 | 1.396 |
| N5-C6 | 1.457 |
| C6-C7 | 1.517 |
| C7-C8 | 1.522 |
| C8-C9 | 1.504 |
| C9-C10 | 1.501 |
| C10-C11 | 1.506 |
| C8-C12 | 1.525 |
| C12-C13 | 1.512 |
| C13=O14 | 1.212 |
| C13-N5 | 1.381 |
| C11-C9 | 1.501 |
| C1-H15 | 1.089 |
| C1-H16 | 1.084 |
| C1-H17 | 1.087 |
| C6-H18 | 1.092 |
| C6-H19 | 1.089 |
| C7-H20 | 1.093 |
| C7-H21 | 1.090 |
| C8-H22 | 1.097 |
| C9-H23 | 1.084 |
| C10-H24 | 1.081 |
| C10-H25 | 1.079 |
| C11-H26 | 1.081 |
| C11-H27 | 1.079 |
| C12-H28 | 1.088 |
| C12-H29 | 1.094 |

| angle | value (degrees) |
| --- | --- |
| C1-C2-O3 | 127.5 |
| C1-C2-O4 | 109.1 |
| O3-C2-O4 | 123.4 |
| C2-O4-N5 | 113.0 |
| O4-N5-C6 | 113.0 |
| O4-N5-C13 | 113.7 |
| C6-N5-C13 | 125.7 |
| N5-C6-C7 | 109.8 |
| C6-C7-C8 | 110.4 |
| C7-C8-C9 | 112.3 |
| C7-C8-C12 | 108.7 |
| C9-C8-C12 | 111.2 |
| C8-C9-C10 | 119.3 |
| C8-C9-C11 | 119.2 |

CC(=O)ON1CC[C@H](CO)CC1=O:

| bond | length (Å) |
| --- | --- |
| C1-C2 | 1.494 |
| C2=O3 | 1.196 |
| C2-O4 | 1.376 |
| O4-N5 | 1.397 |
| N5-C6 | 1.457 |
| C6-C7 | 1.517 |
| C7-C8 | 1.525 |
| C8-C9 | 1.519 |
| C9-O10 | 1.422 |
| C8-C11 | 1.525 |
| C11-C12 | 1.515 |
| C12=O13 | 1.212 |
| C12-N5 | 1.379 |
| C1-H14 | 1.084 |
| C1-H15 | 1.086 |
| C1-H16 | 1.089 |
| C6-H17 | 1.092 |
| C6-H18 | 1.089 |
| C7-H19 | 1.088 |
| C7-H20 | 1.091 |
| C8-H21 | 1.091 |
| C9-H22 | 1.094 |
| C9-H23 | 1.095 |
| O10-H24 | 0.958 |
| C11-H25 | 1.092 |
| C11-H26 | 1.089 |

| angle | value (degrees) |
| --- | --- |
| C1-C2-O3 | 127.3 |
| C1-C2-O4 | 109.2 |
| O3-C2-O4 | 123.5 |
| C2-O4-N5 | 113.1 |
| O4-N5-C6 | 113.0 |
| O4-N5-C12 | 113.9 |
| C6-N5-C12 | 126.3 |
| N5-C6-C7 | 110.0 |
| C6-C7-C8 | 111.1 |
| C7-C8-C9 | 112.3 |
| C7-C8-C11 | 108.8 |
| C9-C8-C11 | 109.7 |
| C8-C9-O10 | 108.1 |
| C8-C11-C12 | 113.7 |

CC(=O)ON1CC[C@H](Cc2ccccc2)CC1=O:

| bond | length (Å) |
| --- | --- |
| C1-C2 | 1.494 |
| C2=O3 | 1.197 |
| C2-O4 | 1.376 |
| O4-N5 | 1.397 |
| N5-C6 | 1.456 |
| C6-C7 | 1.518 |
| C7-C8 | 1.525 |
| C8-C9 | 1.536 |
| C9-C10 | 1.505 |
| C10:C11 | 1.397 |
| C11:C12 | 1.389 |
| C12:C13 | 1.392 |
| C13:C14 | 1.389 |
| C14:C15 | 1.392 |
| C8-C16 | 1.526 |
| C16-C17 | 1.514 |
| C17=O18 | 1.212 |
| C17-N5 | 1.379 |
| C15:C10 | 1.394 |
| C1-H19 | 1.084 |
| C1-H20 | 1.089 |
| C1-H21 | 1.087 |
| C6-H22 | 1.092 |
| C6-H23 | 1.089 |
| C7-H24 | 1.090 |
| C7-H25 | 1.092 |
| C8-H26 | 1.092 |
| C9-H27 | 1.092 |
| C9-H28 | 1.093 |
| C11-H29 | 1.083 |
| C12-H30 | 1.081 |
| C13-H31 | 1.081 |
| C14-H32 | 1.081 |
| C15-H33 | 1.083 |
| C16-H34 | 1.088 |
| C16-H35 | 1.092 |

| angle | value (degrees) |
| --- | --- |
| C1-C2-O3 | 127.3 |
| C1-C2-O4 | 109.2 |
| O3-C2-O4 | 123.5 |
| C2-O4-N5 | 113.2 |
| O4-N5-C6 | 112.9 |
| O4-N5-C17 | 113.9 |
| C6-N5-C17 | 126.3 |
| N5-C6-C7 | 110.2 |
| C6-C7-C8 | 111.3 |
| C7-C8-C9 | 113.2 |
| C7-C8-C16 | 108.2 |
| C9-C8-C16 | 110.0 |
| C8-C9-C10 | 113.4 |
| C9-C10-C11 | 120.8 |

CC(=O)ON1CC[C@H](F)CC1=O:

| bond | length (Å) |
| --- | --- |
| C1-C2 | 1.494 |
| C2=O3 | 1.193 |
| C2-O4 | 1.382 |
| O4-N5 | 1.395 |
| N5-C6 | 1.456 |
| C6-C7 | 1.517 |
| C7-C8 | 1.511 |
| C8-F9 | 1.393 |
| C8-C10 | 1.512 |
| C10-C11 | 1.516 |
| C11=O12 | 1.210 |
| C11-N5 | 1.378 |
| C1-H13 | 1.087 |
| C1-H14 | 1.084 |
| C1-H15 | 1.089 |
| C6-H16 | 1.088 |
| C6-H17 | 1.090 |
| C7-H18 | 1.091 |
| C7-H19 | 1.089 |
| C8-H20 | 1.090 |
| C10-H21 | 1.092 |
| C10-H22 | 1.087 |

| angle | value (degrees) |
| --- | --- |
| C1-C2-O3 | 127.7 |
| C1-C2-O4 | 109.0 |
| O3-C2-O4 | 123.3 |
| C2-O4-N5 | 113.3 |
| O4-N5-C6 | 113.4 |
| O4-N5-C11 | 114.2 |
| C6-N5-C11 | 124.8 |
| N5-C6-C7 | 109.1 |
| C6-C7-C8 | 109.9 |
| C7-C8-F9 | 108.0 |
| C7-C8-C10 | 111.6 |
| F9-C8-C10 | 108.6 |
| C8-C10-C11 | 115.5 |
| C10-C11-O12 | 122.4 |